Computed conformers (isolated molecules, atoms numbered as in the SMILES, hydrogens last, from a machine-learned potential, ±0.4 kJ/mol)

**COc1ccc2c(c1[C@H](O)[C@@H]1C[C@@](Br)(B(O)O)C1)CC[C@@H](S)C2**

{"conformer": "1", "shape": "C1-O2-C3-C4 -1°; C7-C8-C9-O10 53°; C8-C9-O10-H30 62°; C8-C9-C11-C12 -60°; C12-C13-B15-O16 50°", "delta_e_kj_per_mol": 0.00}
{"conformer": "2", "shape": "C1-O2-C3-C4 -1°; C7-C8-C9-O10 -125°; C8-C9-O10-H30 -54°; C8-C9-C11-C12 -65°; C12-C13-B15-O16 44°", "delta_e_kj_per_mol": 7.42}
{"conformer": "3", "shape": "C1-O2-C3-C4 -1°; C7-C8-C9-O10 -124°; C8-C9-O10-H30 -56°; C8-C9-C11-C12 -64°; C12-C13-B15-O16 142°", "delta_e_kj_per_mol": 9.57}
{"conformer": "4", "shape": "C1-O2-C3-C4 4°; C7-C8-C9-O10 -119°; C8-C9-O10-H30 50°; C8-C9-C11-C12 -61°; C12-C13-B15-O16 -140°", "delta_e_kj_per_mol": 18.31}
{"conformer": "5", "shape": "C1-O2-C3-C4 0°; C7-C8-C9-O10 53°; C8-C9-O10-H30 63°; C8-C9-C11-C12 -59°; C12-C13-B15-O16 140°", "delta_e_kj_per_mol": 21.15}

**COCCOCOCC#N**

{"conformer": "1", "shape": "C1-O2-C3-C4 -177°; O2-C3-C4-O5 69°; C3-C4-O5-C6 -94°; C4-O5-C6-O7 -74°; O5-C6-O7-C8 -64°", "delta_e_kj_per_mol": 0.00}
{"conformer": "2", "shape": "C1-O2-C3-C4 78°; O2-C3-C4-O5 66°; C3-C4-O5-C6 -131°; C4-O5-C6-O7 67°; O5-C6-O7-C8 65°", "delta_e_kj_per_mol": 2.54}
{"conformer": "3", "shape": "C1-O2-C3-C4 64°; O2-C3-C4-O5 50°; C3-C4-O5-C6 79°; C4-O5-C6-O7 -75°; O5-C6-O7-C8 -62°", "delta_e_kj_per_mol": 3.40}
{"conformer": "4", "shape": "C1-O2-C3-C4 -168°; O2-C3-C4-O5 81°; C3-C4-O5-C6 -58°; C4-O5-C6-O7 89°; O5-C6-O7-C8 66°", "delta_e_kj_per_mol": 6.27}
{"conformer": "5", "shape": "C1-O2-C3-C4 -177°; O2-C3-C4-O5 70°; C3-C4-O5-C6 -175°; C4-O5-C6-O7 -69°; O5-C6-O7-C8 -65°", "delta_e_kj_per_mol": 7.23}

**C[Si](C)(C)[C@](N)(CN)c1nnns1**

{"conformer": "1", "shape": "C1-Si2-C5-N6 -69°; Si2-C5-N6-H23 -48°; Si2-C5-C7-N8 178°; C5-C7-N8-H27 -160°; Si2-C5-C9-N10 78°", "delta_e_kj_per_mol": 0.00}
{"conformer": "2", "shape": "C1-Si2-C5-N6 -171°; Si2-C5-N6-H23 -173°; Si2-C5-C7-N8 180°; C5-C7-N8-H27 -157°; Si2-C5-C9-N10 81°", "delta_e_kj_per_mol": 9.11}
{"conformer": "3", "shape": "C1-Si2-C5-N6 -83°; Si2-C5-N6-H23 51°; Si2-C5-C7-N8 55°; C5-C7-N8-H27 174°; Si2-C5-C9-N10 -101°", "delta_e_kj_per_mol": 12.74}
{"conformer": "4", "shape": "C1-Si2-C5-N6 -159°; Si2-C5-N6-H23 56°; Si2-C5-C7-N8 -50°; C5-C7-N8-H27 -70°; Si2-C5-C9-N10 88°; hydrogen bond N8-H···N10 2.25 Å", "delta_e_kj_per_mol": 13.27}